**Calculated enthalpies of isomers of C6H8O2 (isolated molecules, 298.15 K, ±0.8 kJ/mol)**

isomer,relative enthalpy (kJ/mol)
COC/C=C\C=C=O,3
COC/C=C/C=C=O,0